Enthalpies of homolysis, computed (isolated molecules, 298.15 K, from a machine-learned potential, ±0.02 eV):

**CC(=O)N=[N+]=[N-]**

| bond | radicals formed | enthalpy of homolysis (eV) |
| --- | --- | --- |
| C-C | methyl radical, [CH3] + [N-]=[N+]=N[C]=O | 3.939 |
| C-N | acetyl radical, C[C]=O + [N]=[N+]=[N-] | 3.392 |
| C-H | [CH2]C(=O)N=[N+]=[N-] + hydrogen atom, [H] | 4.231 |

**CCCC(=O)N=[N+]=[N-]**

| bond | radicals formed | enthalpy of homolysis (eV) |
| --- | --- | --- |
| C-C | methyl radical, [CH3] + [CH2]CC(=O)N=[N+]=[N-] | 3.892 |
| C-C | ethyl radical, [CH2]C + [CH2]C(=O)N=[N+]=[N-] | 3.677 |
| C-C | [CH2]CC + [N-]=[N+]=N[C]=O | 3.920 |
| C-N | CCC[C]=O + [N]=[N+]=[N-] | 3.402 |
| C-H | [CH2]CCC(=O)N=[N+]=[N-] + hydrogen atom, [H] | 4.416 |
| C-H | C[CH]CC(=O)N=[N+]=[N-] + hydrogen atom, [H] | 4.307 |
| C-H | CC[CH]C(=O)N=[N+]=[N-] + hydrogen atom, [H] | 4.026 |

**CN(C)CC(=O)N=[N+]=[N-]**

| bond | radicals formed | enthalpy of homolysis (eV) |
| --- | --- | --- |
| C-N | methyl radical, [CH3] + C[N]CC(=O)N=[N+]=[N-] | 3.487 |
| C-N | C[N]C + [CH2]C(=O)N=[N+]=[N-] | 3.186 |
| C-C | [CH2]N(C)C + [N-]=[N+]=N[C]=O | 3.483 |
| C-N | CN(C)C[C]=O + [N]=[N+]=[N-] | 3.307 |
| C-H | [CH2]N(C)CC(=O)N=[N+]=[N-] + hydrogen atom, [H] | 4.023 |
| C-H | CN(C)[CH]C(=O)N=[N+]=[N-] + hydrogen atom, [H] | 3.360 |

**CSCC(=O)N=[N+]=[N-]**

| bond | radicals formed | enthalpy of homolysis (eV) |
| --- | --- | --- |
| C-S | methyl radical, [CH3] + [N-]=[N+]=NC(=O)C[S] | 3.273 |
| C-S | C[S] + [CH2]C(=O)N=[N+]=[N-] | 2.928 |
| C-C | [CH2]SC + [N-]=[N+]=N[C]=O | 3.534 |
| C-N | CSC[C]=O + [N]=[N+]=[N-] | 3.379 |
| C-H | [CH2]SCC(=O)N=[N+]=[N-] + hydrogen atom, [H] | 4.110 |
| C-H | CS[CH]C(=O)N=[N+]=[N-] + hydrogen atom, [H] | 3.647 |

**N#CCC(=O)N=[N+]=[N-]**

| bond | radicals formed | enthalpy of homolysis (eV) |
| --- | --- | --- |
| C-C | [C]#N + [CH2]C(=O)N=[N+]=[N-] | 4.806 |
| C-C | [CH2]C#N + [N-]=[N+]=N[C]=O | 3.388 |
| C-N | N#CC[C]=O + [N]=[N+]=[N-] | 3.386 |
| C-H | N#C[CH]C(=O)N=[N+]=[N-] + hydrogen atom, [H] | 3.899 |

**N#CCCC(=O)N=[N+]=[N-]**

| bond | radicals formed | enthalpy of homolysis (eV) |
| --- | --- | --- |
| C-C | [C]#N + [CH2]CC(=O)N=[N+]=[N-] | 5.199 |
| C-C | [CH2]C#N + [CH2]C(=O)N=[N+]=[N-] | 3.378 |
| C-C | [CH2]CC#N + [N-]=[N+]=N[C]=O | 3.917 |
| C-N | N#CCC[C]=O + [N]=[N+]=[N-] | 3.419 |
| C-H | N#C[CH]CC(=O)N=[N+]=[N-] + hydrogen atom, [H] | 4.055 |
| C-H | N#CC[CH]C(=O)N=[N+]=[N-] + hydrogen atom, [H] | 4.118 |

**[N-]=[N+]=NC(=O)CC(=O)O**

| bond | radicals formed | enthalpy of homolysis (eV) |
| --- | --- | --- |
| C-N | [N]=[N+]=[N-] + O=[C]CC(=O)O | 3.391 |
| C-C | [N-]=[N+]=N[C]=O + [CH2]C(=O)O | 3.594 |
| C-C | [CH2]C(=O)N=[N+]=[N-] + O=[C]O | 3.676 |
| C-O | [N-]=[N+]=NC(=O)C[C]=O + hydroxyl radical, [OH] | 4.733 |
| C-H | [N-]=[N+]=NC(=O)[CH]C(=O)O + hydrogen atom, [H] | 4.006 |
| O-H | [N-]=[N+]=NC(=O)CC([O])=O + hydrogen atom, [H] | 4.813 |

**[N-]=[N+]=NC(=O)CC1CC1**

| bond | radicals formed | enthalpy of homolysis (eV) |
| --- | --- | --- |
| C-N | [N]=[N+]=[N-] + O=[C]CC1CC1 | 3.398 |
| C-C | [N-]=[N+]=N[C]=O + [CH2]C1CC1 | 3.778 |
| C-C | [CH2]C(=O)N=[N+]=[N-] + [CH]1CC1 | 4.072 |
| C-H | [N-]=[N+]=NC(=O)[CH]C1CC1 + hydrogen atom, [H] | 3.840 |
| C-H | [N-]=[N+]=NC(=O)C[C]1CC1 + hydrogen atom, [H] | 4.652 |
| C-H | [N-]=[N+]=NC(=O)CC1[CH]C1 + hydrogen atom, [H] | 4.725 |